## Bond dissociation enthalpies (calculated, isolated molecules, 298.15 K, machine-learned potential, ±3 kJ/mol)

### C=Cc1cccc(C(=O)OCC#N)c1

bond	radicals formed	bond dissociation enthalpy (kJ/mol)
C-C	[CH]=C + N#CCOC(=O)c1c[c]ccc1	487
C-H	C=Cc1cc[c]c(C(=O)OCC#N)c1 + [H]	478
C-H	C=Cc1[c]c(C(=O)OCC#N)ccc1 + [H]	478
C-C	[CH2]OC(=O)c1cccc(C=C)c1 + [C]#N	478
C-H	C=Cc1c[c]cc(C(=O)OCC#N)c1 + [H]	474
C-H	C=Cc1[c]ccc(C(=O)OCC#N)c1 + [H]	470
C-H	[CH]=Cc1cccc(C(=O)OCC#N)c1 + [H]	464
C-C	C=Cc1c[c]ccc1 + N#CCO[C]=O	460
C-H	C=[C]c1cccc(C(=O)OCC#N)c1 + [H]	434
C-O	C=Cc1cccc([C]=O)c1 + N#CC[O]	422
C-H	C=Cc1cccc(C(=O)O[CH]C#N)c1 + [H]	377
C-O	C=Cc1cccc(C([O])=O)c1 + [CH2]C#N	320

### C(#CC1NCCCC1OCc1ccccc1)C1CCOC1

bond	radicals formed	bond dissociation enthalpy (kJ/mol)
C-C	[C]#CC1NCCCC1OCc1ccccc1 + [CH]1CCOC1	510
C-C	[C]#CC1CCOC1 + [CH]1NCCCC1OCc1ccccc1	496
C-H	C(#CC1NCCCC1OCc1cc[c]cc1)C1CCOC1 + [H]	473
C-H	C(#CC1NCCCC1OCc1c[c]ccc1)C1CCOC1 + [H]	471
C-H	C(#CC1NCCCC1OCc1[c]cccc1)C1CCOC1 + [H]	470
C-H	C(#CC1NC[CH]CC1OCc1ccccc1)C1CCOC1 + [H]	419
C-C	[CH2]OC1CCCNC1C#CC1CCOC1 + [c]1ccccc1	417
C-H	C(#CC1NCC[CH]C1OCc1ccccc1)C1CCOC1 + [H]	414
C-H	C(#CC1NCCCC1OCc1ccccc1)C1[CH]COC1 + [H]	414
N-H	C(#CC1[N]CCCC1OCc1ccccc1)C1CCOC1 + [H]	407
C-H	C(#CC1NCCC[C]1OCc1ccccc1)C1CCOC1 + [H]	405
C-H	C(#CC1NCCCC1OCc1ccccc1)C1[CH]OCC1 + [H]	395
C-H	C(#CC1NCCCC1OCc1ccccc1)C1C[CH]OC1 + [H]	394
C-H	C(#CC1N[CH]CCC1OCc1ccccc1)C1CCOC1 + [H]	391
C-O	C(#CC1[CH]CCCN1)C1CCOC1 + [O]Cc1ccccc1	374
C-H	C(#CC1NCCCC1OCc1ccccc1)[C]1CCOC1 + [H]	360
C-H	C(#CC1NCCCC1O[CH]c1ccccc1)C1CCOC1 + [H]	343
C-H	C(#CC1CCOC1)[C]1NCCCC1OCc1ccccc1 + [H]	343
C-O	[O]C1CCCNC1C#CC1CCOC1 + [CH2]c1ccccc1	309